## Computed isomers (gas phase, 298.15 K, ±2 kJ/mol)

### C6H9F2NOS

isomer: ΔH relative to the lowest isomer listed (kJ/mol)
C=C[C@@H]1NCS[C@@]1(O)C(F)F: 0.0
CS[C@@H]1[C@@H]2CN[C@@H](F)O[C@]12F: 40.9

### C13H23ClN2O2

O=C(N[C@@H]1CCN[C@@H](CO)CC1)[C@H]1CCC[C@H]1Cl: 0.0
CO[C@@H]1CC[C@@H](Cl)N[C@H](/C=C/[C@@H]2CNCO2)CC1: 198.9

### C7H9FO2S

O[C@@H](F)[C@@H](O)Cc1cccs1: 0.0
C=C[C@@H](CF)S/C=C/C(=O)O: 72.4
C[S@@](=O)[C@H](F)Cc1ccco1: 147.0